# Isomers (computed, isolated molecules, 298.15 K, ±0.9 kJ/mol)

## C6H9F2NO

isomer	ΔH relative to the lowest isomer listed (kJ/mol)
CC/C=N/C(=O)CC(F)F	0.0
CC/C=N\C(=O)CC(F)F	6.6

## C13H17N3O3

isomer	ΔH relative to the lowest isomer listed (kJ/mol)
O=Cc1n[nH]c(/C=C/[C@H]2CCCNCC2)c1C(=O)O	0.0
O=Cc1n[nH]c(/C=C\[C@H]2CCCNCC2)c1C(=O)O	3.3

## C8H7BFN5O5

isomer	ΔH relative to the lowest isomer listed (kJ/mol)
N#Cn1c(N(/C=N\O)C(=O)CC=O)nc(F)c1B(O)O	0.0
N#Cn1c(N(/C=N/O)C(=O)CC=O)nc(F)c1B(O)O	12.6

## C8H12O4

isomer	ΔH relative to the lowest isomer listed (kJ/mol)
O=C(O)[C@H]1CCC[C@H](C(=O)O)C1	0.0
O=C(O)[C@H]1CCC[C@@H](C(=O)O)C1	0.1

## C10H12OS

isomer	ΔH relative to the lowest isomer listed (kJ/mol)
Cc1ccc([C@H](O)/C=C/S)cc1	0.4
Cc1ccc([C@H](O)/C=C\S)cc1	0.0

## C9H9F2N

isomer	ΔH relative to the lowest isomer listed (kJ/mol)
FC(F)C/N=C/c1ccccc1	0.0
FC(F)C/N=C\c1ccccc1	22.6